**Calculated conformers (gas phase, atoms numbered as in the SMILES, hydrogens last, ±0.1 kcal/mol)**

C=Cc1ccnc(C=C)n1:

{"conformer": "1", "shape": "C1-C2-C3-C4 -179°; N6-C7-C8-C9 0°", "relative_energy_kcal_per_mol": 0.00}
{"conformer": "2", "shape": "C1-C2-C3-C4 180°; N6-C7-C8-C9 -179°", "relative_energy_kcal_per_mol": 0.13}
{"conformer": "3", "shape": "C1-C2-C3-C4 -2°; N6-C7-C8-C9 -179°", "relative_energy_kcal_per_mol": 0.72}
{"conformer": "4", "shape": "C1-C2-C3-C4 -1°; N6-C7-C8-C9 1°", "relative_energy_kcal_per_mol": 0.75}

CC[C@H](N)C(=O)OCC(C)(C)C:

{"conformer": "1", "shape": "C1-C2-C3-N4 -64°; C2-C3-N4-H19 169°; C2-C3-C5-O6 103°; C3-C5-O7-C8 176°; C5-O7-C8-C9 -176°", "relative_energy_kcal_per_mol": 0.00}
{"conformer": "2", "shape": "C1-C2-C3-N4 65°; C2-C3-N4-H19 -71°; C2-C3-C5-O6 119°; C3-C5-O7-C8 180°; C5-O7-C8-C9 -174°", "relative_energy_kcal_per_mol": 0.07}
{"conformer": "3", "shape": "C1-C2-C3-N4 -65°; C2-C3-N4-H19 171°; C2-C3-C5-O6 102°; C3-C5-O7-C8 178°; C5-O7-C8-C9 106°", "relative_energy_kcal_per_mol": 0.41}
{"conformer": "4", "shape": "C1-C2-C3-N4 65°; C2-C3-N4-H19 -151°; C2-C3-C5-O6 135°; C3-C5-O7-C8 -180°; C5-O7-C8-C9 -173°", "relative_energy_kcal_per_mol": 0.66}
{"conformer": "5", "shape": "C1-C2-C3-N4 -180°; C2-C3-N4-H19 176°; C2-C3-C5-O6 -120°; C3-C5-O7-C8 179°; C5-O7-C8-C9 179°", "relative_energy_kcal_per_mol": 0.95}

CCO[C@H]1CCCC[C@H]2SCCCS[C@H]21:

{"conformer": "1", "shape": "C1-C2-O3-C4 177°; C2-O3-C4-C5 72°", "relative_energy_kcal_per_mol": 0.00}
{"conformer": "2", "shape": "C1-C2-O3-C4 171°; C2-O3-C4-C5 -73°", "relative_energy_kcal_per_mol": 0.05}
{"conformer": "3", "shape": "C1-C2-O3-C4 175°; C2-O3-C4-C5 78°", "relative_energy_kcal_per_mol": 0.75}
{"conformer": "4", "shape": "C1-C2-O3-C4 -176°; C2-O3-C4-C5 163°", "relative_energy_kcal_per_mol": 1.68}
{"conformer": "5", "shape": "C1-C2-O3-C4 -72°; C2-O3-C4-C5 105°", "relative_energy_kcal_per_mol": 1.81}